# Acidities (calculated, isolated molecules, 298.15 K, ±2 kJ/mol)

## C=CCNc1cccc(S)c1

ion formed	atom	deprotonation enthalpy (kJ/mol)
C=CCNc1cccc([S-])c1	S	1426.5
C=CC[N-]c1cccc(S)c1	N	1497.4

## O=C(O)c1cccc(NC[N+](=O)[O-])c1

ion formed	atom	deprotonation enthalpy (kJ/mol)
O=C([O-])c1cccc(NC[N+](=O)[O-])c1	O	1406.5
O=C(O)c1cccc([N-]C[N+](=O)[O-])c1	N	1438.6
O=C(O)c1cccc(N[CH-][N+](=O)[O-])c1	C	1441.4

## C#Cc1cccc(C(=O)OCS)c1

ion formed	atom	deprotonation enthalpy (kJ/mol)
C#Cc1cccc(C(=O)OC[S-])c1	S	1431.6
[C-]#Cc1cccc(C(=O)OCS)c1	C	1530.0